A distorted molecule, calculated positions (Å) and forces (eV/Å, ±0.009). Atoms in the order of the SMILES, hydrogens last

C=CC/C=C/C=C\c1ccc(C(F)(F)F)cc1

Energy above the relaxed shape: 0.693 eV

atom x y z Fx Fy Fz
C1 3.006 1.484 -2.178 -1.681 0.561 -1.148
C2 2.713 2.078 -1.031 2.358 -1.083 0.659
C3 3.553 1.886 0.223 0.309 -0.554 -1.151
C4 2.797 1.237 1.311 1.966 -0.216 2.204
C5 1.606 0.692 1.217 -1.228 -1.339 2.624
C6 0.952 0.033 2.413 -1.380 0.284 -3.542
C7 -0.259 -0.565 2.419 -0.084 0.128 -1.570
C8 -1.110 -0.817 1.210 -1.605 -0.306 0.756
C9 -0.622 -1.242 -0.029 1.287 0.453 1.175
C10 -1.461 -1.453 -1.094 -1.286 0.296 0.047
C11 -2.849 -1.241 -0.928 1.107 -1.400 -1.693
C12 -3.767 -1.580 -2.085 -0.029 1.124 -0.064
F13 -3.105 -1.590 -3.273 -0.647 -0.406 0.925
F14 -4.720 -0.609 -2.194 0.319 -0.845 -0.047
F15 -4.407 -2.756 -1.916 0.445 0.698 -0.380
C16 -3.376 -0.925 0.300 -0.806 -0.022 -0.709
C17 -2.553 -0.742 1.346 2.952 0.806 1.347
H18 3.780 0.788 -2.299 1.153 -0.727 0.126
H19 2.394 1.623 -3.088 0.295 0.088 0.700
H20 1.918 2.725 -0.922 -1.683 1.285 -0.027
H21 3.948 2.826 0.568 0.081 0.554 0.124
H22 4.455 1.274 -0.018 -0.583 0.292 0.100
H23 3.336 1.112 2.316 -0.710 0.349 -1.494
H24 1.055 0.738 0.332 -0.776 0.032 -1.265
H25 1.381 0.127 3.328 1.622 0.416 2.409
H26 -0.685 -0.866 3.356 -0.100 -0.145 0.308
H27 0.466 -1.374 -0.094 -0.576 -0.085 -0.303
H28 -1.050 -1.762 -2.032 -0.048 -0.109 -0.372
H29 -4.429 -0.801 0.423 -0.525 0.010 -0.019
H30 -2.940 -0.393 2.287 -0.147 -0.139 0.279